Distorted molecules: computed positions (Å), relaxed positions (Å), forces (meV/Å, ±9) and work on the way back, half of force times distance (meV); atoms in the order of the SMILES, hydrogens last

**O=C(O)C/C([SiH3])=N/O**

| atom | x (Å) | y (Å) | z (Å) | x0 (Å) | y0 (Å) | z0 (Å) | Fx (meV/Å) | Fy (meV/Å) | Fz (meV/Å) | work (meV) |
| --- | --- | --- | --- | --- | --- | --- | --- | --- | --- | --- |
| O1 | 1.819 | -0.831 | -0.823 | 1.781 | -0.737 | -0.808 | -335 | 3438 | 5092 | 206 |
| C2 | 1.934 | -0.025 | 0.282 | 1.837 | 0.001 | 0.140 | -7799 | -4747 | -10314 | 1049 |
| O3 | 3.049 | 0.119 | 0.687 | 2.989 | 0.306 | 0.764 | -4074 | 7839 | 10782 | 1270 |
| C4 | 0.588 | 0.794 | 0.796 | 0.660 | 0.683 | 0.783 | 9612 | 529 | 3373 | 295 |
| C5 | -0.502 | 0.385 | 0.148 | -0.615 | 0.382 | 0.050 | -9452 | -1514 | -5786 | 820 |
| Si6 | -1.329 | -1.602 | -0.372 | -1.231 | -1.382 | -0.234 | 2589 | 3090 | 10800 | 1212 |
| N7 | -1.262 | 1.371 | -0.355 | -1.237 | 1.412 | -0.383 | 4509 | 1313 | 2171 | 53 |
| O8 | -2.432 | 1.104 | -0.847 | -2.408 | 1.030 | -1.057 | 3479 | -12772 | 5759 | -90 |
| H9 | 3.716 | -0.191 | 0.339 | 3.687 | -0.172 | 0.297 | 9845 | -5530 | -6235 | -64 |
| H10 | 0.983 | 1.881 | 0.795 | 0.842 | 1.758 | 0.809 | -1345 | -1559 | 54 | 191 |
| H11 | 0.671 | 0.339 | 1.799 | 0.611 | 0.340 | 1.818 | -624 | 867 | 396 | 23 |
| H12 | -2.548 | -1.627 | 0.318 | -2.592 | -1.507 | 0.316 | -1729 | 5 | 103 | 38 |
| H13 | -1.272 | -1.609 | -1.580 | -1.220 | -1.709 | -1.665 | 398 | -599 | -8887 | 418 |
| H14 | -0.526 | -2.382 | 0.622 | -0.333 | -2.278 | 0.516 | 156 | -362 | -961 | 47 |
| H15 | -2.843 | 1.663 | -1.270 | -2.773 | 1.870 | -1.346 | -5228 | 10004 | -6348 | 1094 |

Sum of the work: 6561 meV. Energy above the relaxed shape: 6755 meV

**CC(=O)N/C=C/C=C\CC#N**

| atom | x (Å) | y (Å) | z (Å) | x0 (Å) | y0 (Å) | z0 (Å) | Fx (meV/Å) | Fy (meV/Å) | Fz (meV/Å) | work (meV) |
| --- | --- | --- | --- | --- | --- | --- | --- | --- | --- | --- |
| C1 | -3.556 | 0.748 | -2.337 | -3.556 | 0.748 | -2.337 | -952 | -1035 | -2019 | 0 |
| C2 | -2.749 | -0.292 | -1.605 | -2.749 | -0.292 | -1.605 | -13 | -23 | -94 | 0 |
| O3 | -3.117 | -1.439 | -1.472 | -3.117 | -1.439 | -1.472 | -5 | -37 | 30 | 0 |
| N4 | -1.562 | 0.161 | -1.072 | -1.562 | 0.161 | -1.072 | -16 | -7 | -10 | 0 |
| C5 | -0.724 | -0.658 | -0.331 | -0.724 | -0.658 | -0.331 | 15 | 30 | 12 | 0 |
| C6 | 0.444 | -0.258 | 0.197 | 0.444 | -0.258 | 0.197 | -24 | 6 | -17 | 0 |
| C7 | 1.262 | -1.163 | 0.976 | 1.262 | -1.163 | 0.976 | 21 | 18 | 9 | 0 |
| C8 | 2.449 | -0.898 | 1.542 | 2.449 | -0.898 | 1.542 | 1 | -9 | -8 | 0 |
| C9 | 3.187 | 0.409 | 1.444 | 3.187 | 0.409 | 1.444 | 2 | -20 | 20 | 0 |
| C10 | 3.280 | 1.082 | 2.743 | 3.280 | 1.082 | 2.743 | -2 | 5 | -2 | 0 |
| N11 | 3.349 | 1.606 | 3.772 | 3.349 | 1.606 | 3.772 | 1 | -1 | 6 | 0 |
| H12 | -4.382 | 1.056 | -1.699 | -4.382 | 1.056 | -1.699 | -47 | -39 | -73 | 0 |
| H13 | -2.974 | 1.626 | -2.607 | -2.974 | 1.626 | -2.607 | -13 | -14 | -79 | 0 |
| H14 | -4.015 | 0.250 | -3.322 | -3.973 | 0.296 | -3.232 | 1047 | 1137 | 2246 | 149 |
| H15 | -1.301 | 1.119 | -1.219 | -1.301 | 1.119 | -1.219 | 5 | 7 | -1 | 0 |
| H16 | -1.104 | -1.662 | -0.212 | -1.104 | -1.662 | -0.212 | -6 | -15 | -4 | 0 |
| H17 | 0.769 | 0.764 | 0.047 | 0.769 | 0.764 | 0.047 | 1 | -8 | 3 | 0 |
| H18 | 0.855 | -2.158 | 1.116 | 0.855 | -2.158 | 1.116 | -6 | -15 | 4 | 0 |
| H19 | 2.937 | -1.671 | 2.120 | 2.937 | -1.671 | 2.120 | -7 | 6 | -2 | 0 |
| H20 | 2.710 | 1.090 | 0.743 | 2.710 | 1.090 | 0.743 | -4 | 11 | -15 | 0 |
| H21 | 4.204 | 0.241 | 1.087 | 4.204 | 0.241 | 1.087 | 1 | 4 | -7 | 0 |

Sum of the work: 149 meV. Energy above the relaxed shape: 165 meV